# Vibrations, calculated (isolated molecules, harmonic)

## C(=C/c1ccco1)/N=N/[C@@H]1Cc2[nH]ccc2N1, C12H12N4O

Frequencies (harmonic, cm-1): 22, 48, 50, 78, 113, 172, 187, 196, 236, 266, 314, 365, 387, 419, 471, 517, 580, 608, 618, 624, 652, 671, 691, 702, 726, 756, 776, 796, 814, 832, 850, 856, 888, 899, 903, 936, 951, 971, 979, 1027, 1037, 1065, 1074, 1087, 1111, 1138, 1154, 1173, 1189, 1224, 1229, 1241, 1275, 1281, 1308, 1339, 1368, 1401, 1414, 1437, 1474, 1487, 1493, 1523, 1550, 1552, 1613, 1640, 1670, 3038, 3089, 3093, 3166, 3195, 3251, 3259, 3269, 3272, 3290, 3521, 3698
Zero-point energy: 143.9 kcal/mol
Entropy at 298.15 K (vibrations below 60 cm^-1 counted as 60): 494.6 J/(mol K)
Rotational constants (GHz): 0.783, 0.327, 0.255

## C(=C\c1ccco1)/N=N/[C@@H]1Cc2[nH]ccc2N1, C12H12N4O

Frequencies (harmonic, cm-1): 22, 34, 59, 67, 112, 146, 170, 199, 252, 260, 311, 364, 402, 412, 428, 451, 540, 603, 618, 622, 656, 680, 690, 702, 728, 753, 783, 803, 819, 832, 866, 878, 885, 889, 900, 937, 950, 970, 984, 1027, 1034, 1066, 1078, 1092, 1104, 1152, 1171, 1189, 1191, 1229, 1246, 1284, 1292, 1300, 1306, 1313, 1333, 1368, 1418, 1427, 1474, 1488, 1493, 1523, 1545, 1551, 1600, 1639, 1692, 3035, 3075, 3096, 3175, 3195, 3254, 3260, 3271, 3273, 3292, 3520, 3700
Zero-point energy: 143.7 kcal/mol
Entropy at 298.15 K (vibrations below 60 cm^-1 counted as 60): 501.5 J/(mol K)
Rotational constants (GHz): 1.192, 0.176, 0.168

## C(=C/c1ccn[nH]1)/c1cnsn1, C7H6N4S

Frequencies (harmonic, cm-1): 43, 81, 126, 170, 191, 263, 312, 475, 536, 569, 615, 644, 649, 715, 718, 770, 787, 796, 819, 832, 894, 895, 900, 936, 992, 1010, 1046, 1062, 1139, 1194, 1234, 1258, 1317, 1336, 1366, 1385, 1437, 1484, 1488, 1523, 1590, 1675, 3163, 3181, 3220, 3254, 3270, 3526
Zero-point energy: 81.3 kcal/mol
Entropy at 298.15 K (vibrations below 60 cm^-1 counted as 60): 407.1 J/(mol K)
Rotational constants (GHz): 2.196, 0.470, 0.387

## C(=C/c1ccnc2onnc12)/c1ccncn1, C11H7N5O

Frequencies (harmonic, cm-1): 28, 36, 64, 121, 144, 214, 224, 244, 289, 365, 395, 450, 470, 504, 547, 566, 607, 632, 653, 664, 681, 692, 749, 754, 805, 809, 844, 856, 867, 909, 981, 988, 990, 993, 1007, 1020, 1082, 1097, 1099, 1186, 1200, 1231, 1252, 1264, 1276, 1299, 1340, 1353, 1414, 1417, 1447, 1453, 1508, 1530, 1591, 1617, 1625, 1661, 1696, 3159, 3178, 3180, 3185, 3190, 3205, 3207
Zero-point energy: 107.4 kcal/mol
Entropy at 298.15 K (vibrations below 60 cm^-1 counted as 60): 464.4 J/(mol K)
Rotational constants (GHz): 0.916, 0.381, 0.321